Computed conformers of COCC(=O)CC(=O)c1ccc(F)cc1 (isolated molecules, atoms numbered as in the SMILES, hydrogens last, ±0.004 eV):

conformer: shape | relative energy (eV)
- 1: C1-O2-C3-C4 -171°; O2-C3-C4-O5 -162°; C3-C4-C6-C7 63°; C4-C6-C7-O8 10°; C6-C7-C9-C10 -2° | 0.000
- 2: C1-O2-C3-C4 -166°; O2-C3-C4-O5 -162°; C3-C4-C6-C7 62°; C4-C6-C7-O8 9°; C6-C7-C9-C10 178° | 0.000
- 3: C1-O2-C3-C4 -76°; O2-C3-C4-O5 7°; C3-C4-C6-C7 82°; C4-C6-C7-O8 -92°; C6-C7-C9-C10 -12° | 0.058